# Geometry (calculated, isolated molecules, Å, at the energy minimum)

23
C10H11NO
C -1.977 -0.548 1.854
H 0.827 -2.577 -1.741
H 0.285 2.974 1.098
H -2.854 -0.416 2.474
H -1.394 3.041 0.606
C 0.110 1.522 -1.760
H -0.142 3.751 -0.436
H 0.448 -2.752 1.047
C 1.489 -0.869 -0.524
H 2.318 -1.713 -2.394
C -0.155 -1.855 1.057
C -0.537 0.400 0.333
C -0.378 2.927 0.234
H 0.171 0.569 -2.267
C 1.648 -1.891 -1.563
H -1.620 -2.579 2.460
C 0.241 -0.769 0.282
C -1.288 -1.754 1.847
C -0.231 1.611 -0.470
O 2.284 -2.034 -0.293
H 0.307 2.410 -2.343
H 2.060 0.044 -0.629
N -1.612 0.507 1.128
SMILES: C=C(C)c1ncccc1[C@@H]1CO1

22
C10H10N2
H 2.053 1.847 -1.058
C -1.502 -0.478 -1.166
C 0.484 -0.005 0.362
C 1.473 -0.190 -0.734
H 3.070 0.970 0.068
C -1.723 0.041 1.294
H 2.202 -1.415 -2.284
H 3.205 0.650 -1.675
N -3.976 0.351 -1.389
H -1.776 0.510 3.394
C 1.458 -1.277 -1.512
H -0.905 -0.040 -1.963
H 0.734 -2.068 -1.376
H -2.797 -0.042 1.189
H 0.699 0.775 3.519
N 1.021 0.342 1.541
C 2.516 0.879 -0.864
C -0.902 -0.149 0.186
H -1.507 -1.555 -1.339
C -2.881 -0.008 -1.299
C -1.161 0.358 2.519
C 0.217 0.505 2.588
SMILES: C=C(C)c1ncccc1CC#N

22
C9H8F3NO
H 0.152 2.180 -1.866
C -0.581 2.441 -1.102
H 0.435 -3.005 0.738
H -1.565 2.322 -1.551
F 2.530 0.226 -0.034
C -0.616 0.097 -0.158
C -0.221 2.030 1.322
H -1.342 -3.587 -0.952
H -2.531 -1.714 -2.082
C -0.132 -2.245 0.221
H -0.436 3.480 -0.816
N -1.536 -0.230 -1.078
C -1.772 -1.515 -1.337
H -0.130 3.096 1.478
F 3.095 -0.118 2.018
F 2.794 -1.776 0.679
C 2.353 -0.562 1.022
C -0.438 1.548 0.094
H -0.140 1.390 2.187
C 0.114 -0.910 0.484
O 1.073 -0.585 1.446
C -1.108 -2.561 -0.712
SMILES: C=C(C)c1ncccc1OC(F)(F)F

18
C8H9N
C -1.353 -2.227 1.438
H -0.750 -1.880 -1.729
C -0.473 -0.037 1.075
H 2.277 0.449 -0.868
C 1.483 1.186 -0.925
H -0.148 0.931 1.436
H 0.151 0.199 -2.267
C -0.804 -1.605 -0.681
C 1.753 2.463 -0.660
H -1.739 -2.997 2.094
H 2.750 2.787 -0.401
H -0.573 1.510 -1.348
C -0.390 -0.337 -0.282
H 0.978 3.218 -0.702
H -1.045 -0.795 3.008
C 0.122 0.670 -1.282
C -0.964 -0.994 1.949
N -1.276 -2.542 0.145
SMILES: C=CCc1cccnc1

25
C12H11NO
H -1.576 1.596 -1.476
H 1.857 -4.453 -0.301
C 0.995 -1.296 -0.085
C 0.131 -3.204 -0.723
C 0.228 2.388 0.168
C -2.322 0.228 -0.035
H -1.019 -0.058 -1.699
C 0.029 1.057 -0.196
H 3.207 2.034 1.698
C 1.956 -2.244 0.110
C -1.231 0.704 -0.951
C 2.295 1.787 1.169
O -0.130 -1.877 -0.596
C 1.366 2.772 0.856
H -2.100 -0.650 0.559
C -3.505 0.827 0.083
N 2.135 0.510 0.851
H -3.751 1.706 -0.500
C 1.391 -3.484 -0.308
H 2.936 -2.055 0.508
C 1.023 0.140 0.188
H -4.259 0.454 0.761
H -0.670 -3.802 -1.117
H -0.521 3.121 -0.104
H 1.535 3.801 1.139
SMILES: C=CCc1cccnc1-c1ccco1

21
C9H10ClN
C -0.572 0.213 -0.064
H 0.004 2.052 0.867
H 1.635 -1.069 3.015
H 0.600 1.106 3.104
C -1.785 -1.442 -1.313
C 0.383 0.187 -1.089
C 1.606 1.049 -1.038
C -0.782 -1.390 -2.270
H -2.429 -0.641 0.576
N 0.284 -0.595 -2.168
H -2.629 -2.104 -1.441
H 2.027 1.109 -0.039
C 0.454 0.481 2.230
C -0.409 1.081 1.151
H 2.341 0.675 -1.742
C -1.671 -0.627 -0.196
H -0.829 -2.010 -3.156
H -1.394 1.293 1.572
H 0.912 -1.381 1.343
C 1.029 -0.720 2.191
Cl 1.224 2.733 -1.534
SMILES: C=CCc1cccnc1CCl